Effects of one substituent, calculated (isolated molecules, 298.15 K, from a machine-learned potential, ±0.5 kcal/mol):

**Bond dissociation enthalpy**

substituent: molecule; product; bond dissociation enthalpy (kcal/mol)
- phenyl: c1ccc(C2CN(c3ccccc3)CCO2)cc1; [CH]1COC(c2ccccc2)CN1c1ccccc1 + [H]; 86.3
- methylthio: CSN1CCOC(c2ccccc2)C1; CSN1[CH]COC(c2ccccc2)C1 + [H]; 92.6
- ethynyl: C#CN1CCOC(c2ccccc2)C1; C#CN1[CH]COC(c2ccccc2)C1 + [H]; 94.5
- nitro: O=[N+]([O-])N1CCOC(c2ccccc2)C1; O=[N+]([O-])N1[CH]COC(c2ccccc2)C1 + [H]; 94.5
- acetamido: CC(=O)NN1CCOC(c2ccccc2)C1; CC(=O)NN1[CH]COC(c2ccccc2)C1 + [H]; 95.0
- cyano: N#CN1CCOC(c2ccccc2)C1; N#CN1[CH]COC(c2ccccc2)C1 + [H]; 95.8
- hydroxy: ON1CCOC(c2ccccc2)C1; ON1[CH]COC(c2ccccc2)C1 + [H]; 96.4
- acetoxy: CC(=O)ON1CCOC(c2ccccc2)C1; CC(=O)ON1[CH]COC(c2ccccc2)C1 + [H]; 96.4

- hydroxy: OCCCCCCO; OCC[CH]CCCO + [H]; 95.3
- methoxy: COCCCCCCO; COCC[CH]CCCO + [H]; 96.4
- methylsulfonyl: CS(=O)(=O)CCCCCCO; CS(=O)(=O)CC[CH]CCCO + [H]; 96.6
- phenyl: OCCCCCCc1ccccc1; OCCC[CH]CCc1ccccc1 + [H]; 97.6
- bromo: OCCCCCCBr; OCCC[CH]CCBr + [H]; 97.8
- mercapto: OCCCCCCS; OCCC[CH]CCS + [H]; 97.8
- ethyl: CCCCCCCCO; CCCC[CH]CCCO + [H]; 98.5
- fluoro: OCCCCCCF; OCCC[CH]CCF + [H]; 98.9

**Deprotonation enthalpy**

substituent: molecule; product; deprotonation enthalpy (kcal/mol)
- chloro: N#CC(O)CC(=O)CCl; N#CC(O)[CH-]C(=O)CCl; 335.2
- bromo: N#CC(O)CC(=O)CBr; N#CC(O)[CH-]C(=O)CBr; 335.4
- propargyl: C#CCCC(=O)CC(O)C#N; C#CCCC(=O)[CH-]C(O)C#N; 339.2
- methylthio: CSCC(=O)CC(O)C#N; CSCC(=O)[CH-]C(O)C#N; 339.9
- 4-methoxyphenyl: COc1ccc(CC(=O)CC(O)C#N)cc1; COc1ccc(CC(=O)[CH-]C(O)C#N)cc1; 341.1
- methoxy: COCC(=O)CC(O)C#N; COCC(=O)[CH-]C(O)C#N; 342.4
- H: CC(=O)CC(O)C#N; CC(=O)[CH-]C(O)C#N; 343.9